Conformers, calculated (isolated molecules, atoms numbered as in the SMILES, hydrogens last, ±0.4 kJ/mol)

CS[C@]1(NC(N)=O)C[C@H](NO)CCC[C@H]2CSCO[C@@H]21

conformer	shape	energy above the lowest (kJ/mol)
1	C1-S2-C3-N4 85°; S2-C3-N4-C5 -74°; C3-N4-C5-N6 172°; N4-C5-N6-H25 166°; C8-C9-N10-O11 81°; hydrogen bond N4-H···O19 2.03 Å; hydrogen bond O11-H···O7 2.13 Å	0.0
2	C1-S2-C3-N4 65°; S2-C3-N4-C5 -81°; C3-N4-C5-N6 174°; N4-C5-N6-H25 -170°; C8-C9-N10-O11 83°; hydrogen bond N4-H···O19 2.00 Å; hydrogen bond O11-H···O7 1.99 Å	4.0
3	C1-S2-C3-N4 -29°; S2-C3-N4-C5 -58°; C3-N4-C5-N6 -4°; N4-C5-N6-H25 166°; C8-C9-N10-O11 78°	9.4
4	C1-S2-C3-N4 48°; S2-C3-N4-C5 57°; C3-N4-C5-N6 -3°; N4-C5-N6-H25 -169°; C8-C9-N10-O11 69°; C14 on C15 equatorial; C3 on C20 equatorial	15.5
5	C1-S2-C3-N4 64°; S2-C3-N4-C5 -176°; C3-N4-C5-N6 -166°; N4-C5-N6-H25 -26°; C8-C9-N10-O11 -49°; hydrogen bond N10-H···O7 2.19 Å	16.6

CS[C@]1(NC(N)=O)C[C@H](NO)CCC[C@@H]2CSCO[C@@H]21

conformer	shape	energy above the lowest (kJ/mol)
1	C1-S2-C3-N4 156°; S2-C3-N4-C5 59°; C3-N4-C5-N6 -161°; N4-C5-N6-H25 35°; C8-C9-N10-O11 -179°; C14 on C15 axial; C3 on C20 equatorial	0.0
2	C1-S2-C3-N4 -43°; S2-C3-N4-C5 -52°; C3-N4-C5-N6 -6°; N4-C5-N6-H25 36°; C8-C9-N10-O11 166°	3.7
3	C1-S2-C3-N4 -62°; S2-C3-N4-C5 -65°; C3-N4-C5-N6 163°; N4-C5-N6-H25 30°; C8-C9-N10-O11 164°; C14 on C15 axial; C3 on C20 equatorial; hydrogen bond N10-H···O7 2.10 Å	6.1
4	C1-S2-C3-N4 -45°; S2-C3-N4-C5 -55°; C3-N4-C5-N6 168°; N4-C5-N6-H25 166°; C8-C9-N10-O11 -176°; hydrogen bond N4-H···O19 2.01 Å	15.6
5	C1-S2-C3-N4 94°; S2-C3-N4-C5 -67°; C3-N4-C5-N6 164°; N4-C5-N6-H25 25°; C8-C9-N10-O11 67°; hydrogen bond N4-H···O19 2.02 Å; hydrogen bond O11-H···O7 1.94 Å	15.7

CS[C@]1(NC(N)=O)C[C@@H](NO)CCC[C@H]2CSCO[C@H]21

conformer	shape	energy above the lowest (kJ/mol)
1	C1-S2-C3-N4 51°; S2-C3-N4-C5 67°; C3-N4-C5-N6 -27°; N4-C5-N6-H25 -21°; C8-C9-N10-O11 -75°; C14 on C15 axial; C3 on C20 equatorial	0.0
2	C1-S2-C3-N4 42°; S2-C3-N4-C5 67°; C3-N4-C5-N6 -176°; N4-C5-N6-H25 -29°; C8-C9-N10-O11 -50°; C14 on C15 axial; C3 on C20 equatorial; hydrogen bond N4-H···O11 1.97 Å	6.7
3	C1-S2-C3-N4 -29°; S2-C3-N4-C5 -65°; C3-N4-C5-N6 -171°; N4-C5-N6-H25 167°; C8-C9-N10-O11 -160°; C14 on C15 axial; C3 on C20 equatorial; hydrogen bond N4-H···O19 2.03 Å	9.9
4	C1-S2-C3-N4 -42°; S2-C3-N4-C5 -69°; C3-N4-C5-N6 37°; N4-C5-N6-H25 -164°; C8-C9-N10-O11 -55°; C14 on C15 axial; C3 on C20 equatorial; hydrogen bond N4-H···O19 2.03 Å	13.6
5	C1-S2-C3-N4 -33°; S2-C3-N4-C5 -64°; C3-N4-C5-N6 -169°; N4-C5-N6-H25 -30°; C8-C9-N10-O11 180°; C14 on C15 axial; C3 on C20 equatorial; hydrogen bond N4-H···O19 2.00 Å	14.8

CS[C@]1(NC[C@H]2CCNCCCO2)CCCOC1

conformer	shape	energy above the lowest (kJ/mol)
1	C1-S2-C3-N4 -52°; S2-C3-N4-C5 -58°; C3-N4-C5-C6 163°; N4-C5-C6-C7 176°; S2 on C3 axial; N4 on C3 equatorial	0.0
2	C1-S2-C3-N4 48°; S2-C3-N4-C5 -94°; C3-N4-C5-C6 169°; N4-C5-C6-C7 175°; S2 on C3 axial; N4 on C3 equatorial	13.7
3	C1-S2-C3-N4 -143°; S2-C3-N4-C5 -59°; C3-N4-C5-C6 -129°; N4-C5-C6-C7 -67°; S2 on C3 axial; N4 on C3 equatorial	27.2
4	C1-S2-C3-N4 -56°; S2-C3-N4-C5 -56°; C3-N4-C5-C6 171°; N4-C5-C6-C7 59°	28.5
5	C1-S2-C3-N4 -63°; S2-C3-N4-C5 162°; C3-N4-C5-C6 67°; N4-C5-C6-C7 57°; S2 on C3 axial; N4 on C3 equatorial	30.5

CS[C@]1(NC[C@@H]2CCNCCCO2)CCCOC1

conformer	shape	energy above the lowest (kJ/mol)
1	C1-S2-C3-N4 -61°; S2-C3-N4-C5 -71°; C3-N4-C5-C6 172°; N4-C5-C6-C7 178°; S2 on C3 axial; N4 on C3 equatorial	0.0
2	C1-S2-C3-N4 45°; S2-C3-N4-C5 53°; C3-N4-C5-C6 105°; N4-C5-C6-C7 -173°; S2 on C3 axial; N4 on C3 equatorial	0.8
3	C1-S2-C3-N4 62°; S2-C3-N4-C5 170°; C3-N4-C5-C6 169°; N4-C5-C6-C7 -64°; S2 on C3 axial; N4 on C3 equatorial	12.9
4	C1-S2-C3-N4 -103°; S2-C3-N4-C5 57°; C3-N4-C5-C6 -151°; N4-C5-C6-C7 72°; S2 on C3 axial; N4 on C3 equatorial	13.4
5	C1-S2-C3-N4 51°; S2-C3-N4-C5 169°; C3-N4-C5-C6 -168°; N4-C5-C6-C7 180°	23.4

CS[C@]1(NCc2cnon2)CC[C@](O)(OC(F)(F)F)CN1

conformer	shape	energy above the lowest (kJ/mol)
1	C1-S2-C3-N4 95°; S2-C3-N4-C5 -65°; C3-N4-C5-C6 91°; N4-C5-C6-C7 38°; C12-C13-O14-H33 165°; S2 on C3 axial; N4 on C3 equatorial; O14 on C13 axial; O15 on C13 equatorial	0.0
2	C1-S2-C3-N4 -79°; S2-C3-N4-C5 164°; C3-N4-C5-C6 170°; N4-C5-C6-C7 -52°; C12-C13-O14-H33 165°; S2 on C3 axial; N4 on C3 equatorial; O14 on C13 axial; O15 on C13 equatorial	0.9
3	C1-S2-C3-N4 98°; S2-C3-N4-C5 -63°; C3-N4-C5-C6 176°; N4-C5-C6-C7 -54°; C12-C13-O14-H33 164°; S2 on C3 axial; N4 on C3 equatorial; O14 on C13 axial; O15 on C13 equatorial	1.0
4	C1-S2-C3-N4 51°; S2-C3-N4-C5 51°; C3-N4-C5-C6 174°; N4-C5-C6-C7 -63°; C12-C13-O14-H33 -58°	1.6
5	C1-S2-C3-N4 -46°; S2-C3-N4-C5 -56°; C3-N4-C5-C6 172°; N4-C5-C6-C7 72°; C12-C13-O14-H33 180°; S2 on C3 equatorial; N4 on C3 axial; O14 on C13 equatorial; O15 on C13 axial	7.6